## Computed isomers (gas phase, 298.15 K)

### C12H15OP (±0.2 kcal/mol)

isomer	relative enthalpy (kcal/mol)
CP(C)[C@@H]1C=C[C@H](c2ccco2)C=C1	0.0
CP(C)[C@@H]1C=C[C@@H](c2ccco2)C=C1	0.6

### C12H16N2O2 (±0.7 kcal/mol)

isomer	relative enthalpy (kcal/mol)
c1nnoc1O[C@H]1[C@H]2C[C@@H]3CCCC[C@@H]3[C@H]21	83.3
O=C(CO)Nc1cc2c(cn1)CCCCC2	0.0
CC(C)[C@H](C=O)[C@H](C)c1cc(C=O)cnn1	52.4

### C5H9BrO4 (±0.2 kcal/mol)

isomer	relative enthalpy (kcal/mol)
CC(=O)OC[C@H](O)[C@@H](O)Br	1.0
CC(=O)OC[C@H](O)[C@H](O)Br	0.0